Electron affinities of radicals (calculated, isolated molecules, 298.15 K, ±0.02 eV)

radical	anion	electron affinity (eV)
[NH]Cc1cccc(NCF)c1	[NH-]Cc1cccc(NCF)c1	1.118
COC1CCN([S])CC1	COC1CCN([S-])CC1	1.395
C=CCC([NH])CNC(C)=O	C=CCC([NH-])CNC(C)=O	1.622
[CH2]C(=O)NCC(N)CC=C	C=CCC(N)CNC([CH2-])=O	1.667
NCc1cccc([N]CF)c1	NCc1cccc([N-]CF)c1	2.180
C=C[CH]C(=O)N=CCC(C)=O	C=C[CH-]C(=O)N=CCC(C)=O	2.240
[O]Cc1ccc2ccc(O)cc2n1	[O-]Cc1ccc2ccc(O)cc2n1	2.286
COC(=O)C(O)C(=O)O[CH]C(C)=O	COC(=O)C(O)C(=O)O[CH-]C(C)=O	2.295
COC(=O)[C](O)C(=O)OCC(C)=O	COC(=O)[C-](O)C(=O)OCC(C)=O	2.415
[CH2]C(=O)CC=NC(=O)CC=C	C=CCC(=O)N=CCC([CH2-])=O	2.451
CN(C)CC=Cc1cccc([S])c1	CN(C)CC=Cc1cccc([S-])c1	2.452
[CH2]C(=O)COC(=O)C(O)C(=O)OC	[CH2-]C(=O)COC(=O)C(O)C(=O)OC	2.552
C=CCC(N)C[N]C(C)=O	C=CCC(N)C[N-]C(C)=O	2.820
[O]c1ccc2ccc(CO)nc2c1	[O-]c1ccc2ccc(CO)nc2c1	2.849
[O]c1ccc([N+](=O)[O-])o1	O=[N+]([O-])c1ccc([O-])o1	3.095
COC(=O)C([O])C(=O)OCC(C)=O	COC(=O)C([O-])C(=O)OCC(C)=O	3.171
C=CCC(=O)N=C[CH]C(C)=O	C=CCC(=O)N=C[CH-]C(C)=O	3.241